**Addition of hydrogen cyanide to the carbonyl group with C#N by substituent, calculated (isolated molecules, 298.15 K, ±2 kJ/mol)**

substituent: molecule; product; reaction enthalpy (kJ/mol)
dimethylamino: CN(C)CC(=O)CN; CN(C)CC(O)(C#N)CN; -62
acetamido: CC(=O)NCC(=O)CN; CC(=O)NCC(O)(C#N)CN; -61
4-chlorophenyl: NCC(=O)Cc1ccc(Cl)cc1; N#CC(O)(CN)Cc1ccc(Cl)cc1; -61
carboxy: NCC(=O)CC(=O)O; N#CC(O)(CN)CC(=O)O; -60
ethyl: CCCC(=O)CN; CCCC(O)(C#N)CN; -60
fluoro: NCC(=O)CF; N#CC(O)(CN)CF; -59
bromo: NCC(=O)CBr; N#CC(O)(CN)CBr; -59
tert-butyl: CC(C)(C)CC(=O)CN; CC(C)(C)CC(O)(C#N)CN; -51